**Bonds broken and formed, calculated (gas phase, 298.15 K, bond dissociation enthalpies in kJ/mol, from a machine-learned potential, ±2 kJ/mol)**

CC(=O)NN1CCC(OC(C)=O)C1 + hydrogen sulfide, S → CC(=O)NN1CCC(S)C1 + acetic acid, CC(=O)O; broken C-O in CC(=O)NN1CCC(OC(C)=O)C1 371.7, S-H in hydrogen sulfide, S 380.5; formed C-S in CC(=O)NN1CCC(S)C1 305.1, O-H in acetic acid, CC(=O)O 457.3; ΔH 752.2 - 762.4 = -10.2 kJ/mol

OCCC(CO)C1CC1 + hydrogen bromide, Br → OCCC(Br)CO + cyclopropane, C1CC1; broken C-C in OCCC(CO)C1CC1 405.2, Br-H in hydrogen bromide, Br 364.7; formed C-Br in OCCC(Br)CO 301.2, C-H in cyclopropane, C1CC1 454.7; ΔH 769.9 - 755.9 = 14.0 kJ/mol